Conformers of COC(=O)/N=C/C=C\NC(C)=O (calculated, isolated molecules, atoms numbered as in the SMILES, hydrogens last, machine-learned potential, ±0.4 kJ/mol)

| conformer | shape | relative energy (kJ/mol) |
| --- | --- | --- |
| 1 | C1-O2-C3-O4 0°; O2-C3-N5-C6 179°; N5-C6-C7-C8 0°; C7-C8-N9-C10 -180°; C8-N9-C10-C11 -178°; hydrogen bond N9-H···N5 1.92 Å | 0.0 |
| 2 | C1-O2-C3-O4 0°; O2-C3-N5-C6 -179°; N5-C6-C7-C8 0°; C7-C8-N9-C10 179°; C8-N9-C10-C11 179°; hydrogen bond N9-H···N5 1.92 Å | 0.4 |
| 3 | C1-O2-C3-O4 1°; O2-C3-N5-C6 26°; N5-C6-C7-C8 -2°; C7-C8-N9-C10 -178°; C8-N9-C10-C11 -179°; hydrogen bond N9-H···N5 1.93 Å | 9.2 |
| 4 | C1-O2-C3-O4 0°; O2-C3-N5-C6 -179°; N5-C6-C7-C8 0°; C7-C8-N9-C10 180°; C8-N9-C10-C11 0°; hydrogen bond N9-H···N5 1.95 Å | 14.1 |
| 5 | C1-O2-C3-O4 179°; O2-C3-N5-C6 176°; N5-C6-C7-C8 0°; C7-C8-N9-C10 -180°; C8-N9-C10-C11 179°; hydrogen bond N9-H···N5 1.92 Å | 22.3 |